## Conformers, computed (gas phase, atoms numbered as in the SMILES, hydrogens last, ±0.4 kJ/mol)

### CC(C)(C)COC(=O)OCC(N)=O

| conformer | shape | ΔE (kJ/mol) |
| --- | --- | --- |
| 1 | C1-C2-C5-O6 180°; C2-C5-O6-C7 180°; C5-O6-C7-O8 0°; O6-C7-O9-C10 179°; C7-O9-C10-C11 -179° | 0.0 |
| 2 | C1-C2-C5-O6 60°; C2-C5-O6-C7 104°; C5-O6-C7-O8 3°; O6-C7-O9-C10 180°; C7-O9-C10-C11 176° | 0.9 |
| 3 | C1-C2-C5-O6 179°; C2-C5-O6-C7 104°; C5-O6-C7-O8 4°; O6-C7-O9-C10 -176°; C7-O9-C10-C11 94° | 3.1 |

### CC(C)(C)COC(=O)OCCCl

| conformer | shape | ΔE (kJ/mol) |
| --- | --- | --- |
| 1 | C1-C2-C5-O6 61°; C2-C5-O6-C7 180°; C5-O6-C7-O8 0°; O6-C7-O9-C10 179°; C7-O9-C10-C11 81° | 0.0 |
| 2 | C1-C2-C5-O6 180°; C2-C5-O6-C7 180°; C5-O6-C7-O8 0°; O6-C7-O9-C10 180°; C7-O9-C10-C11 -78° | 0.8 |
| 3 | C1-C2-C5-O6 -62°; C2-C5-O6-C7 105°; C5-O6-C7-O8 3°; O6-C7-O9-C10 -179°; C7-O9-C10-C11 -82° | 0.8 |
| 4 | C1-C2-C5-O6 61°; C2-C5-O6-C7 103°; C5-O6-C7-O8 5°; O6-C7-O9-C10 178°; C7-O9-C10-C11 -75° | 0.9 |
| 5 | C1-C2-C5-O6 178°; C2-C5-O6-C7 105°; C5-O6-C7-O8 2°; O6-C7-O9-C10 -180°; C7-O9-C10-C11 79° | 1.2 |

### CC(C)(C)COC(=O)OCCF

| conformer | shape | ΔE (kJ/mol) |
| --- | --- | --- |
| 1 | C1-C2-C5-O6 -61°; C2-C5-O6-C7 180°; C5-O6-C7-O8 0°; O6-C7-O9-C10 -180°; C7-O9-C10-C11 80° | 0.0 |
| 2 | C1-C2-C5-O6 179°; C2-C5-O6-C7 105°; C5-O6-C7-O8 3°; O6-C7-O9-C10 -179°; C7-O9-C10-C11 -80° | 0.7 |
| 3 | C1-C2-C5-O6 -61°; C2-C5-O6-C7 179°; C5-O6-C7-O8 0°; O6-C7-O9-C10 -179°; C7-O9-C10-C11 177° | 1.3 |
| 4 | C1-C2-C5-O6 178°; C2-C5-O6-C7 105°; C5-O6-C7-O8 1°; O6-C7-O9-C10 -179°; C7-O9-C10-C11 79° | 1.5 |
| 5 | C1-C2-C5-O6 178°; C2-C5-O6-C7 105°; C5-O6-C7-O8 1°; O6-C7-O9-C10 -179°; C7-O9-C10-C11 176° | 2.7 |

### CC(C)(C)COC(=O)OCOC(F)(F)F

| conformer | shape | ΔE (kJ/mol) |
| --- | --- | --- |
| 1 | C1-C2-C5-O6 -61°; C2-C5-O6-C7 -178°; C5-O6-C7-O8 -1°; O6-C7-O9-C10 -176°; C7-O9-C10-O11 80° | 0.0 |
| 2 | C1-C2-C5-O6 60°; C2-C5-O6-C7 103°; C5-O6-C7-O8 4°; O6-C7-O9-C10 175°; C7-O9-C10-O11 -80° | 0.5 |
| 3 | C1-C2-C5-O6 179°; C2-C5-O6-C7 106°; C5-O6-C7-O8 3°; O6-C7-O9-C10 -174°; C7-O9-C10-O11 106° | 2.9 |
| 4 | C1-C2-C5-O6 60°; C2-C5-O6-C7 -179°; C5-O6-C7-O8 -2°; O6-C7-O9-C10 -174°; C7-O9-C10-O11 81° | 5.8 |
| 5 | C1-C2-C5-O6 -60°; C2-C5-O6-C7 179°; C5-O6-C7-O8 1°; O6-C7-O9-C10 180°; C7-O9-C10-O11 -178° | 6.8 |

### CC(C)(C)COC(=O)OCOc1ccccc1

| conformer | shape | ΔE (kJ/mol) |
| --- | --- | --- |
| 1 | C1-C2-C5-O6 -62°; C2-C5-O6-C7 178°; C5-O6-C7-O8 -1°; O6-C7-O9-C10 -174°; C7-O9-C10-O11 80° | 0.0 |
| 2 | C1-C2-C5-O6 60°; C2-C5-O6-C7 105°; C5-O6-C7-O8 1°; O6-C7-O9-C10 -173°; C7-O9-C10-O11 80° | 1.5 |
| 3 | C1-C2-C5-O6 61°; C2-C5-O6-C7 -180°; C5-O6-C7-O8 1°; O6-C7-O9-C10 179°; C7-O9-C10-O11 -128° | 3.3 |
| 4 | C1-C2-C5-O6 59°; C2-C5-O6-C7 105°; C5-O6-C7-O8 2°; O6-C7-O9-C10 -179°; C7-O9-C10-O11 -178° | 6.8 |
| 5 | C1-C2-C5-O6 179°; C2-C5-O6-C7 104°; C5-O6-C7-O8 2°; O6-C7-O9-C10 180°; C7-O9-C10-O11 169° | 6.8 |

### CC(C)(C)COC(=O)OCc1ccc(Cl)cc1

| conformer | shape | ΔE (kJ/mol) |
| --- | --- | --- |
| 1 | C1-C2-C5-O6 -61°; C2-C5-O6-C7 102°; C5-O6-C7-O8 6°; O6-C7-O9-C10 174°; C7-O9-C10-C11 -80° | 0.0 |
| 2 | C1-C2-C5-O6 -178°; C2-C5-O6-C7 -102°; C5-O6-C7-O8 -5°; O6-C7-O9-C10 -174°; C7-O9-C10-C11 82° | 0.1 |
| 3 | C1-C2-C5-O6 60°; C2-C5-O6-C7 178°; C5-O6-C7-O8 -1°; O6-C7-O9-C10 176°; C7-O9-C10-C11 -82° | 0.5 |
| 4 | C1-C2-C5-O6 180°; C2-C5-O6-C7 -177°; C5-O6-C7-O8 0°; O6-C7-O9-C10 -176°; C7-O9-C10-C11 84° | 0.5 |
| 5 | C1-C2-C5-O6 180°; C2-C5-O6-C7 107°; C5-O6-C7-O8 3°; O6-C7-O9-C10 -175°; C7-O9-C10-C11 81° | 1.9 |